Isomers, calculated (isolated molecules, 298.15 K)

**C15H10FN (±3 kJ/mol)**

| isomer | enthalpy above the lowest of these (kJ/mol) |
| --- | --- |
| Fc1ccc2ccc(-c3ccccc3)cc2n1 | 0 |
| Fc1ccc2ccc(-c3ccccc3)nc2c1 | 19 |
| N#Cc1ccc(/C=C/c2cccc(F)c2)cc1 | 104 |

**C8H8O (±0.8 kJ/mol)**

| isomer | enthalpy above the lowest of these (kJ/mol) |
| --- | --- |
| C=C/C=C/c1ccco1 | 0 |
| C=C/C=C\c1ccco1 | 8 |

**C15H26N3O2PS (±1.3 kJ/mol)**

| isomer | enthalpy above the lowest of these (kJ/mol) |
| --- | --- |
| CC[P@](C)[C@H]1CNC[C@H](S(N)(=O)=O)[C@H]1CNc1ccccc1 | 0 |
| CC[P@](C)[C@H]1CNC[C@@H](S(N)(=O)=O)[C@@H]1CNc1ccccc1 | 2 |
| CC[P@](C)[C@H]1CNC[C@H](S(N)(=O)=O)[C@@H]1CNc1ccccc1 | 9 |
| CC[P@](C)[C@H]1CNC[C@@H](S(N)(=O)=O)[C@H]1CNc1ccccc1 | 17 |

**C3H7FO2S2 (±1.5 kJ/mol)**

| isomer | enthalpy above the lowest of these (kJ/mol) |
| --- | --- |
| CS(=O)(=O)[C@H](F)CS | 0 |
| CS(=O)(=O)CSCF | 2 |

**C8H9NO3 (±0.9 kJ/mol)**

| isomer | enthalpy above the lowest of these (kJ/mol) |
| --- | --- |
| O=C/C=C/[C@H](CO)c1cocn1 | 0 |
| O=C/C=C\[C@H](CO)c1cocn1 | 5 |

**C7H6BNO6 (±3 kJ/mol)**

| isomer | enthalpy above the lowest of these (kJ/mol) |
| --- | --- |
| O=C(O)c1cc(B(O)O)ccc1[N+](=O)[O-] | 0 |
| O=C(O)c1ccc(B(O)O)cc1[N+](=O)[O-] | 0 |

**C10H21N3OS (±1 kJ/mol)**

| isomer | enthalpy above the lowest of these (kJ/mol) |
| --- | --- |
| NN[C@H]1SCN[C@]2(CCO)CCCC[C@H]12 | 0 |
| NN[C@H]1SCN[C@@]2(CCO)CCCC[C@H]12 | 4 |
| NN[C@H]1SCN[C@]2(CCO)CCCC[C@@H]12 | 8 |
| NN[C@H]1SCN[C@@]2(CCO)CCCC[C@@H]12 | 11 |

**C8H17NO (±0.8 kJ/mol)**

| isomer | enthalpy above the lowest of these (kJ/mol) |
| --- | --- |
| CO[C@H]1CCCC[C@H]1CN | 0 |
| CO[C@H]1CCCC[C@@H]1CN | 0 |